**Reaction thermochemistry (calculated, gas phase, 298.15 K, machine-learned potential, ±0.7 kcal/mol)**

reaction: heat of reaction (kcal/mol)
CC(=O)Oc1ccnc(C(C)=O)n1 + [H][H] → CC(=O)Oc1ccnc(C(C)O)n1: -19.8
CC(=O)Oc1ccnc(C(C)=O)n1 + C → CC(=O)Oc1ccnc(C)n1 + CC=O: 3.7
C=CCC(C)CC=O + BrBr → CC(CC=O)CC(Br)CBr: -29.6
C=CCC(C)CC=O + CN → C=CCC(C)CC=NC + O: -4.7